Conformers (computed, isolated molecules, atoms numbered as in the SMILES, hydrogens last, ±0.4 kJ/mol)

C=C[C@H](CC#N)O/C=C/c1ccc([N+](=O)[O-])cc1:

| conformer | shape | energy above the lowest (kJ/mol) |
| --- | --- | --- |
| 1 | C1-C2-C3-C4 -105°; C2-C3-C4-C5 -56°; C2-C3-O7-C8 -75°; C3-O7-C8-C9 1°; C8-C9-C10-C11 23° | 0.0 |
| 2 | C1-C2-C3-C4 121°; C2-C3-C4-C5 67°; C2-C3-O7-C8 -159°; C3-O7-C8-C9 0°; C8-C9-C10-C11 -20° | 1.2 |
| 3 | C1-C2-C3-C4 -120°; C2-C3-C4-C5 -56°; C2-C3-O7-C8 -67°; C3-O7-C8-C9 179°; C8-C9-C10-C11 -168° | 1.4 |
| 4 | C1-C2-C3-C4 -120°; C2-C3-C4-C5 -57°; C2-C3-O7-C8 -66°; C3-O7-C8-C9 164°; C8-C9-C10-C11 -21° | 1.6 |
| 5 | C1-C2-C3-C4 -111°; C2-C3-C4-C5 174°; C2-C3-O7-C8 -160°; C3-O7-C8-C9 -168°; C8-C9-C10-C11 -26° | 2.8 |

C=C[C@H](CC#N)O/C=C\c1ccc([N+](=O)[O-])cc1:

| conformer | shape | energy above the lowest (kJ/mol) |
| --- | --- | --- |
| 1 | C1-C2-C3-C4 -118°; C2-C3-C4-C5 -59°; C2-C3-O7-C8 -68°; C3-O7-C8-C9 179°; C8-C9-C10-C11 170° | 0.0 |
| 2 | C1-C2-C3-C4 -115°; C2-C3-C4-C5 66°; C2-C3-O7-C8 -68°; C3-O7-C8-C9 -179°; C8-C9-C10-C11 178° | 0.7 |
| 3 | C1-C2-C3-C4 -116°; C2-C3-C4-C5 65°; C2-C3-O7-C8 -69°; C3-O7-C8-C9 177°; C8-C9-C10-C11 3° | 0.8 |
| 4 | C1-C2-C3-C4 -118°; C2-C3-C4-C5 -179°; C2-C3-O7-C8 -67°; C3-O7-C8-C9 -172°; C8-C9-C10-C11 16° | 0.9 |
| 5 | C1-C2-C3-C4 123°; C2-C3-C4-C5 175°; C2-C3-O7-C8 -139°; C3-O7-C8-C9 178°; C8-C9-C10-C11 6° | 3.7 |

C=C[C@H](CC(=O)O)O/C=C/C(C)(C)C:

| conformer | shape | energy above the lowest (kJ/mol) |
| --- | --- | --- |
| 1 | C1-C2-C3-C4 -103°; C2-C3-C4-C5 78°; C3-C4-C5-O6 31°; C4-C5-O7-H21 -178°; C2-C3-O8-C9 -162° | 0.0 |
| 2 | C1-C2-C3-C4 -120°; C2-C3-C4-C5 172°; C3-C4-C5-O6 -31°; C4-C5-O7-H21 178°; C2-C3-O8-C9 -74° | 1.1 |
| 3 | C1-C2-C3-C4 -111°; C2-C3-C4-C5 73°; C3-C4-C5-O6 24°; C4-C5-O7-H21 -177°; C2-C3-O8-C9 -68° | 1.9 |
| 4 | C1-C2-C3-C4 -111°; C2-C3-C4-C5 166°; C3-C4-C5-O6 -37°; C4-C5-O7-H21 177°; C2-C3-O8-C9 -163° | 4.8 |
| 5 | C1-C2-C3-C4 -103°; C2-C3-C4-C5 72°; C3-C4-C5-O6 34°; C4-C5-O7-H21 -178°; C2-C3-O8-C9 -163° | 5.0 |

C=C[C@H](CC(=O)O)O/C=C\C(C)(C)C:

| conformer | shape | energy above the lowest (kJ/mol) |
| --- | --- | --- |
| 1 | C1-C2-C3-C4 -121°; C2-C3-C4-C5 175°; C3-C4-C5-O6 -40°; C4-C5-O7-H21 178°; C2-C3-O8-C9 -75° | 0.0 |
| 2 | C1-C2-C3-C4 -109°; C2-C3-C4-C5 72°; C3-C4-C5-O6 27°; C4-C5-O7-H21 -178°; C2-C3-O8-C9 -67° | 1.5 |
| 3 | C1-C2-C3-C4 -119°; C2-C3-C4-C5 176°; C3-C4-C5-O6 -34°; C4-C5-O7-H21 178°; C2-C3-O8-C9 -74° | 4.2 |
| 4 | C1-C2-C3-C4 -110°; C2-C3-C4-C5 63°; C3-C4-C5-O6 -125°; C4-C5-O7-H21 -180°; C2-C3-O8-C9 -164° | 6.4 |
| 5 | C1-C2-C3-C4 -117°; C2-C3-C4-C5 61°; C3-C4-C5-O6 -125°; C4-C5-O7-H21 -180°; C2-C3-O8-C9 -70° | 7.7 |

C=C[C@H](CC(=O)O)O/C=C/CC(=O)O:

| conformer | shape | energy above the lowest (kJ/mol) |
| --- | --- | --- |
| 1 | C1-C2-C3-C4 -8°; C2-C3-C4-C5 -178°; C3-C4-C5-O6 -64°; C4-C5-O7-H21 -163°; C2-C3-O8-C9 -152°; hydrogen bond O7-H···O13 1.90 Å | 0.0 |
| 2 | C1-C2-C3-C4 -111°; C2-C3-C4-C5 -169°; C3-C4-C5-O6 117°; C4-C5-O7-H21 163°; C2-C3-O8-C9 -144°; hydrogen bond O7-H···O13 1.88 Å | 3.4 |
| 3 | C1-C2-C3-C4 120°; C2-C3-C4-C5 72°; C3-C4-C5-O6 14°; C4-C5-O7-H21 -178°; C2-C3-O8-C9 -160° | 8.7 |
| 4 | C1-C2-C3-C4 -12°; C2-C3-C4-C5 174°; C3-C4-C5-O6 -32°; C4-C5-O7-H21 178°; C2-C3-O8-C9 -79° | 9.1 |
| 5 | C1-C2-C3-C4 120°; C2-C3-C4-C5 72°; C3-C4-C5-O6 11°; C4-C5-O7-H21 -179°; C2-C3-O8-C9 -159° | 9.7 |

C=C[C@H](CC(=O)O)O/C=C\CC(=O)O:

| conformer | shape | energy above the lowest (kJ/mol) |
| --- | --- | --- |
| 1 | C1-C2-C3-C4 -8°; C2-C3-C4-C5 -176°; C3-C4-C5-O6 -70°; C4-C5-O7-H21 -166°; C2-C3-O8-C9 -143°; hydrogen bond O7-H···O13 2.05 Å | 0.0 |
| 2 | C1-C2-C3-C4 112°; C2-C3-C4-C5 169°; C3-C4-C5-O6 -27°; C4-C5-O7-H21 178°; C2-C3-O8-C9 -84° | 1.3 |
| 3 | C1-C2-C3-C4 -121°; C2-C3-C4-C5 171°; C3-C4-C5-O6 -32°; C4-C5-O7-H21 178°; C2-C3-O8-C9 -76° | 3.3 |
| 4 | C1-C2-C3-C4 -120°; C2-C3-C4-C5 173°; C3-C4-C5-O6 -24°; C4-C5-O7-H21 178°; C2-C3-O8-C9 -72° | 7.2 |
| 5 | C1-C2-C3-C4 -121°; C2-C3-C4-C5 168°; C3-C4-C5-O6 -113°; C4-C5-O7-H21 -2°; C2-C3-O8-C9 -74°; hydrogen bond O7-H···O13 2.04 Å | 7.6 |